Calculated proton affinities (gas phase, 298.15 K, from a machine-learned potential, ±0.5 kcal/mol)

CC(C)OC(=O)CCCO

ion formed: atom; proton affinity (kcal/mol)
CC(C)OC(=[OH+])CCCO: O; 218.3
CC(C)[OH+]C(=O)CCCO: O; 202.6

CON1CCC(C)CC1=O

CON1CCC(C)CC1=[OH+]: O; 221.9